A relaxed molecule, computed positions (Å). Atoms in the order of the SMILES, hydrogens last

## O/N=C\CCCl

atom x y z
O1 -1.548 -0.744 1.098
N2 -0.943 -1.623 0.181
C3 -0.230 -0.985 -0.663
C4 -0.043 0.501 -0.702
C5 0.954 0.983 0.338
Cl6 2.587 0.328 0.018
H7 -2.060 -1.346 1.642
H8 0.270 -1.622 -1.379
H9 -0.997 0.986 -0.494
H10 0.293 0.801 -1.692
H11 1.045 2.065 0.320
H12 0.671 0.655 1.332

N2=C3 Z: O1 and C4 on the same side